Geometry, calculated (isolated molecules, Å, at the energy minimum)

19
C5H7BN2O3S
H 0.555 -2.445 0.286
C 1.347 -0.811 -0.842
N 1.445 0.480 -1.070
O -2.048 2.060 2.114
S 2.257 -1.705 -1.966
C -0.972 -0.977 -0.010
N 2.790 -0.359 -2.750
H -2.779 1.584 2.505
H -1.476 -0.734 2.033
O -0.263 1.939 0.680
H -2.759 -0.319 0.887
B -1.293 1.303 1.263
H 2.467 1.676 -2.493
O -1.476 -1.264 -1.070
H 0.841 -0.960 1.205
H 0.297 1.460 0.047
C -1.688 -0.246 1.076
C 0.495 -1.357 0.251
C 2.260 0.677 -2.144

Structure: O=C(CB(O)O)Cc1ncns1

35
C12H15BFN3O3
C 0.393 0.981 1.222
H 1.987 3.192 2.855
N -1.076 -0.741 0.332
B -1.152 -3.637 -5.841
H 2.285 1.639 4.641
H 1.772 3.408 6.185
H -1.538 -3.921 -7.710
H -2.475 -3.877 -4.494
C -0.156 -1.247 -1.607
H 0.979 -1.490 -3.308
H 0.520 -4.196 -4.579
O -2.408 -3.958 -5.460
H 1.518 0.226 -1.383
F -0.083 2.708 6.374
C -1.208 -1.545 -0.767
N 0.144 -1.813 -2.853
C 1.279 2.033 4.531
H -1.699 -0.725 1.117
H -2.007 -2.250 -0.876
N -0.000 3.657 3.465
C -0.567 -2.785 -3.470
H -0.147 4.306 2.704
C 1.056 2.691 3.159
C -0.021 -3.267 -4.788
C 0.466 4.306 4.685
C 0.941 3.137 5.537
H 1.317 4.980 4.510
C 0.625 -0.236 -0.997
H 0.565 1.224 4.669
H 0.705 -2.576 -5.214
C 0.028 0.060 0.213
O -1.592 -3.252 -2.976
H -0.328 4.859 5.180
C 0.682 1.760 2.101
O -0.801 -3.653 -7.157

Structure: O=C(CB(O)O)Nc1c[nH]c(C#C[C@@H]2C[C@H](F)CN2)c1

35
C13H14BN3O4
C 2.688 -1.472 0.545
C -1.687 -0.619 -1.093
C -1.490 2.433 -1.142
H 4.113 -3.200 1.512
N -0.562 -0.335 -0.461
C -2.555 1.652 -0.693
H -2.226 5.335 0.456
O -3.060 -2.094 -2.414
H -4.323 1.598 0.520
H -1.058 -3.754 -2.154
H 1.438 0.133 0.611
C -0.910 -2.802 -1.665
H -0.546 4.347 -1.073
H 4.475 -0.376 0.588
H -3.409 -1.250 -2.719
O 2.895 -2.628 0.188
C 3.716 -0.685 1.314
C -1.375 3.749 -0.721
C -2.320 4.307 0.136
O 4.589 -2.898 2.302
N -2.721 0.328 -1.155
C -1.898 -1.844 -1.741
H 5.508 -1.496 4.035
O 5.047 -0.892 3.448
C 0.273 -2.524 -0.984
C -3.386 3.532 0.572
H 1.072 -3.240 -0.910
H -0.761 2.005 -1.814
H -3.614 -0.067 -0.897
B 4.476 -1.555 2.405
H -4.127 3.950 1.238
N 1.534 -0.810 0.272
C -3.500 2.206 0.165
C 0.398 -1.263 -0.418
H 3.307 0.227 1.745

Structure: O=C(CB(O)O)Nc1ccc(O)c(Nc2ccccc2)n1

26
C9H9BN4O3
C 0.116 2.356 2.877
C 0.231 1.951 0.474
C -0.120 0.630 0.632
H -1.307 -1.240 -3.011
H 0.625 3.831 1.438
O 1.359 -0.442 -4.296
O 0.868 -2.746 -4.309
C 0.346 2.801 1.605
H -0.353 -2.277 -1.972
H 1.467 -2.732 -5.058
N -0.266 -0.313 -0.383
H 0.420 2.335 -0.514
C -0.367 0.142 1.949
N -0.483 0.540 4.315
C -0.314 -1.364 -2.565
H -0.544 -1.225 -0.052
O 0.269 0.929 -2.206
H 0.200 2.993 3.745
B 0.703 -1.504 -3.779
H 1.129 0.355 -3.793
N -0.716 -1.150 2.130
C -0.921 -1.500 3.377
N -0.817 -0.706 4.477
C -0.249 1.002 3.058
H -1.202 -2.523 3.582
C -0.072 -0.143 -1.721

Structure: O=C(CB(O)O)Nc1cccc2nncnc12

22
C6H7BF2N2O4
C -2.445 -2.060 -3.627
C -0.131 -0.550 -0.005
O -1.190 -1.694 -3.238
N -3.335 -1.973 -2.707
H -2.555 -2.379 -4.646
C 2.366 2.670 2.779
O 2.318 1.681 1.840
O 0.047 1.252 2.322
B 1.156 0.985 1.611
H 1.568 2.614 3.513
C -1.350 -1.350 -1.933
H 1.652 -1.034 0.996
H 1.909 0.117 -0.295
H -3.115 -1.332 -0.637
F 3.555 2.597 3.396
F 2.312 3.865 2.161
N -0.186 -0.935 -1.309
C 1.225 -0.151 0.509
O -1.136 -0.544 0.694
C -2.646 -1.511 -1.583
H -0.672 0.670 2.021
H 0.653 -0.940 -1.861

Structure: O=C(CB(O)OC(F)F)Nc1cnco1

20
C7H4BrClF3NO3
O 0.205 0.120 0.344
H 0.949 -2.573 2.065
H 2.265 1.575 -0.042
C -1.014 -0.397 0.585
C 2.909 0.710 -0.161
Br 2.686 0.107 -1.994
H 3.955 0.956 -0.024
N -2.109 0.343 0.166
Cl -2.214 -2.518 1.818
C 0.478 -1.764 1.537
O 3.373 -1.078 1.345
F -1.145 2.147 -1.552
H -2.957 -0.082 0.526
F -2.355 1.296 -3.118
C -2.250 1.466 -1.815
C 2.536 -0.427 0.757
C 1.110 -0.731 0.912
F -3.281 2.185 -1.387
C -0.906 -1.549 1.308
O -2.236 0.215 -1.270

Structure: O=C(CBr)c1cc(Cl)c(NOC(F)(F)F)o1